Computed reaction enthalpies from bond strengths (gas phase, 298.15 K, bond dissociation enthalpies in kJ/mol, from a machine-learned potential, ±2 kJ/mol)

C#Cc1cccc(CCC(=O)O)c1 + O (water) → O=C(O)O + C#Cc1cccc(CC)c1: ΔH -2.8 kJ/mol
  broken: C-C in C#Cc1cccc(CCC(=O)O)c1 391.8, O-H in O (water) 496.4
  formed: C-O in O=C(O)O 465.2, C-H in C#Cc1cccc(CC)c1 425.8

C#Cc1cccc(CCOC)c1 + C (methane) → COCCc1cccc(C)c1 + C#C (acetylene): ΔH 34.0 kJ/mol
  broken: C-C in C#Cc1cccc(CCOC)c1 584.4, C-H in C (methane) 438.0
  formed: C-C in COCCc1cccc(C)c1 431.2, C-H in C#C (acetylene) 557.2